Bond lengths and angles (calculated, gas phase, atoms numbered as in the SMILES, hydrogens last):

C#C[C@@H]1CCN(SC)C1

bond	length (Å)
C1#C2	1.206
C2-C3	1.457
C3-C4	1.549
C4-C5	1.540
C5-N6	1.466
N6-S7	1.679
S7-C8	1.808
N6-C9	1.456
C9-C3	1.528
C1-H10	1.061
C3-H11	1.090
C4-H12	1.087
C4-H13	1.088
C5-H14	1.095
C5-H15	1.087
C8-H16	1.089
C8-H17	1.088
C8-H18	1.088
C9-H19	1.099
C9-H20	1.087

angle	value (degrees)
C1-C2-C3	179.4
C2-C3-C4	113.9
C2-C3-C9	114.0
C4-C3-C9	102.8
C3-C4-C5	104.9
C4-C5-N6	104.2
C5-N6-S7	118.1
C5-N6-C9	106.9
S7-N6-C9	118.5
N6-S7-C8	104.9
N6-C9-C3	101.1

C=C/C=C/[C@@H](OC=C)c1ccccc1

bond	length (Å)
C1=C2	1.338
C2-C3	1.453
C3=C4	1.338
C4-C5	1.495
C5-O6	1.426
O6-C7	1.357
C7=C8	1.333
C5-C9	1.514
C9:C10	1.392
C10:C11	1.390
C11:C12	1.391
C12:C13	1.391
C13:C14	1.390
C14:C9	1.392
C1-H15	1.082
C1-H16	1.079
C2-H17	1.084
C3-H18	1.086
C4-H19	1.085
C5-H20	1.095
C7-H21	1.081
C8-H22	1.078
C8-H23	1.078
C10-H24	1.081
C11-H25	1.081
C12-H26	1.081
C13-H27	1.081
C14-H28	1.083

angle	value (degrees)
C1-C2-C3	123.4
C2-C3-C4	123.8
C3-C4-C5	123.4
C4-C5-O6	106.4
C4-C5-C9	110.6
O6-C5-C9	112.0
C5-O6-C7	116.8
O6-C7-C8	128.3
C5-C9-C10	120.9
C5-C9-C14	119.6
C10-C9-C14	119.4
C9-C10-C11	120.1
C10-C11-C12	120.3
C11-C12-C13	119.7

CC(=O)c1nc2c(s1)OCN2

bond	length (Å)
C1-C2	1.501
C2=O3	1.216
C2-C4	1.473
C4:N5	1.316
N5:C6	1.344
C6:C7	1.363
C7:S8	1.699
C7-O9	1.350
O9-C10	1.480
C10-N11	1.455
S8:C4	1.753
N11-C6	1.424
C1-H12	1.085
C1-H13	1.088
C1-H14	1.090
C10-H15	1.083
C10-H16	1.089
N11-H17	1.014

angle	value (degrees)
C1-C2-O3	123.5
C1-C2-C4	116.9
O3-C2-C4	119.6
C2-C4-N5	125.5
C2-C4-S8	118.1
N5-C4-S8	116.5
C4-N5-C6	108.2
N5-C6-C7	117.1
N5-C6-N11	133.3
C7-C6-N11	109.5
C6-C7-S8	111.2
C6-C7-O9	113.8
S8-C7-O9	134.9
C7-S8-C4	87.0

Cc1c(C(F)(F)[Si](C)(C)C)nn(C(F)(F)NO)c1[N+](=O)[O-]

bond	length (Å)
C1-C2	1.490
C2:C3	1.417
C3-C4	1.493
C4-F5	1.383
C4-F6	1.384
C4-Si7	1.932
Si7-C8	1.860
Si7-C9	1.858
Si7-C10	1.860
C3:N11	1.324
N11:N12	1.340
N12-C13	1.455
C13-F14	1.331
C13-F15	1.336
C13-N16	1.424
N16-O17	1.419
N12:C18	1.367
C18-N19	1.440
N19=O20	1.221
N19-O21	1.223
C18:C2	1.373
C1-H22	1.087
C1-H23	1.089
C1-H24	1.086
C8-H25	1.091
C8-H26	1.090
C8-H27	1.090
C9-H28	1.090
C9-H29	1.091
C9-H30	1.091
C10-H31	1.091
C10-H32	1.089
C10-H33	1.090
N16-H34	1.015
O17-H35	0.961

angle	value (degrees)
C1-C2-C3	128.2
C1-C2-C18	129.4
C3-C2-C18	102.4
C2-C3-C4	128.0
C2-C3-N11	112.4
C4-C3-N11	119.5
C3-C4-F5	107.3
C3-C4-F6	107.8
C3-C4-Si7	118.7
F5-C4-F6	104.8
F5-C4-Si7	108.5
F6-C4-Si7	109.0
C4-Si7-C8	103.9
C4-Si7-C9	108.1